# Torsional energies, computed (gas phase, the rest relaxed at each angle, atoms numbered as in the SMILES, hydrogens last, from a machine-learned potential, ±0.1 kcal/mol)

## O/C=C/S

C2-C3-S4-H8 angle (degrees): torsional energy (kcal/mol)
- 0: 2.1
- 15: 2.1
- 30: 2.2
- 45: 2.0
- 60: 1.6
- 75: 1.0
- 90: 0.5
- 105: 0.1
- 120: 0.0
- 135: 0.3
- 150: 1.0
- 165: 1.8
- 180: 2.3
- 195: 1.8
- 210: 1.0
- 225: 0.3
- 240: 0.0
- 255: 0.1
- 270: 0.5
- 285: 1.0
- 300: 1.6
- 315: 2.0
- 330: 2.2
- 345: 2.1

## O=C(C1CC1)[C@@H]1CO1

O1-C2-C6-C7 angle (degrees): torsional energy (kcal/mol)
- 0: 3.1
- 15: 2.7
- 30: 2.4
- 45: 2.4
- 60: 2.6
- 75: 3.1
- 90: 4.0
- 105: 5.0
- 120: 6.0
- 135: 6.4
- 150: 5.9
- 165: 4.8
- 180: 3.3
- 195: 1.7
- 210: 0.5
- 225: 0.0
- 240: 0.2
- 255: 1.0
- 270: 2.1
- 285: 3.1
- 300: 3.6
- 315: 3.8
- 330: 3.6
- 345: 3.4

## C[C@@H](Cl)C1CCC1

C1-C2-C4-C5 angle (degrees): torsional energy (kcal/mol)
- 0: 5.6
- 15: 4.1
- 30: 2.5
- 45: 1.5
- 60: 1.4
- 75: 2.0
- 90: 3.4
- 105: 4.8
- 120: 5.0
- 135: 3.5
- 150: 1.4
- 165: 0.0
- 180: 0.0
- 195: 1.2
- 210: 3.0
- 225: 4.6
- 240: 4.9
- 255: 3.7
- 270: 2.0
- 285: 0.7
- 300: 0.5
- 315: 1.5
- 330: 3.6
- 345: 5.5

## FC(F)(F)c1ccc(C2=CCCC2)cc1

F1-C2-C5-C6 angle (degrees): torsional energy (kcal/mol)
- 0: 0.0
- 15: 0.0
- 30: 0.0
- 45: 0.1
- 60: 0.1
- 75: 0.1
- 90: 0.0
- 105: 0.0
- 120: 0.0
- 135: 0.0
- 150: 0.0
- 165: 0.1
- 180: 0.1
- 195: 0.1
- 210: 0.0
- 225: 0.0
- 240: 0.0
- 255: 0.0
- 270: 0.0
- 285: 0.1
- 300: 0.1
- 315: 0.1
- 330: 0.0
- 345: 0.0

## FC1=C[C@@H](C(F)F)C1

C3-C4-C5-F6 angle (degrees): torsional energy (kcal/mol)
- 0: 4.3
- 15: 3.1
- 30: 1.7
- 45: 0.9
- 60: 1.1
- 75: 2.2
- 90: 3.8
- 105: 5.0
- 120: 4.9
- 135: 3.6
- 150: 1.8
- 165: 0.8
- 180: 0.9
- 195: 1.9
- 210: 3.3
- 225: 4.3
- 240: 4.1
- 255: 2.6
- 270: 0.9
- 285: 0.0
- 300: 0.2
- 315: 1.5
- 330: 3.1
- 345: 4.3